## Enthalpies of isomers, calculated (isolated molecules, 298.15 K, ±0.9 kJ/mol)

### C6H9NO2

isomer           relative enthalpy (kJ/mol)
N#CC/C=C(\O)CCO  0
N#CC/C=C(/O)CCO  10

### C12H22OS

isomer                               relative enthalpy (kJ/mol)
CC[C@@H]1C[C@@]1(C=O)[C@H](C)CCCSC   0
CC[C@@H]1C[C@@]1(C=O)[C@@H](C)CCCSC  2
CC[C@@H]1C[C@]1(C=O)[C@@H](C)CCCSC   5
CC[C@@H]1C[C@]1(C=O)[C@H](C)CCCSC    7

### C7H12N2O3

isomer                                relative enthalpy (kJ/mol)
CC(=O)[C@@H]1CCC[C@H]1N[N+](=O)[O-]   0
CC(=O)[C@@H]1CCC[C@@H]1N[N+](=O)[O-]  0

### C7H8F3NO2

isomer                           relative enthalpy (kJ/mol)
C=CO[C@@H](/C=C/C(N)=O)C(F)(F)F  0
C=CO[C@@H](/C=C\C(N)=O)C(F)(F)F  1

### C10H15NO

isomer                  relative enthalpy (kJ/mol)
O=C(CC1CCC1)/N=C/C1CC1  0
O=C(CC1CCC1)/N=C\C1CC1  7

### C13H16N4O4S

isomer                                              relative enthalpy (kJ/mol)
O=CC1(C=O)C[C@@H]2SCCCC[C@H]2O[C@H]1/C=N/c1nnno1    0
O=CC1(C=O)C[C@@H]2SCCCC[C@H]2O[C@@H]1/C=N/c1nnno1   7
O=CC1(C=O)C[C@@H]2SCCCC[C@H]2O[C@@H]1/C=N\c1nnno1   12
O=CC1(C=O)C[C@@H]2SCCCC[C@@H]2O[C@@H]1/C=N\c1nnno1  23